## Reaction thermochemistry (computed, gas phase, 298.15 K, from a machine-learned potential, ±0.7 kcal/mol)

reaction: type; heat of reaction (kcal/mol); ΔG (kcal/mol)
CN(C)C1OC1S(C)(=O)=O + O → CN(C)C(O)C(O)S(C)(=O)=O: opening of the epoxide with water; -25.7; -13.9
CN(C)C1OC1S(C)(=O)=O + ClCl → CN(CCl)C1OC1S(C)(=O)=O + Cl: chlorination of a saturated carbon; -31.4; -30.5
CN(C)C1OC1S(C)(=O)=O + ClCl → CN(C)C1(Cl)OC1S(C)(=O)=O + Cl: chlorination of a saturated carbon; -29.9; -28.6